Computed conformers (gas phase, atoms numbered as in the SMILES, hydrogens last, machine-learned potential, ±0.4 kJ/mol):

Nc1ccc(COC(=O)/C=C\CF)cc1:

conformer: shape | ΔE (kJ/mol)
- 1: H16-N1-C2-C3 -26°; C4-C5-C6-O7 100°; C5-C6-O7-C8 -82°; C6-O7-C8-O9 -2°; O7-C8-C10-C11 -178° | 0.00
- 2: H16-N1-C2-C3 -26°; C4-C5-C6-O7 -83°; C5-C6-O7-C8 -85°; C6-O7-C8-O9 -3°; O7-C8-C10-C11 178° | 0.15
- 3: H16-N1-C2-C3 26°; C4-C5-C6-O7 -84°; C5-C6-O7-C8 -179°; C6-O7-C8-O9 0°; O7-C8-C10-C11 179° | 2.76
- 4: H16-N1-C2-C3 -26°; C4-C5-C6-O7 -91°; C5-C6-O7-C8 -180°; C6-O7-C8-O9 0°; O7-C8-C10-C11 179° | 2.80
- 5: H16-N1-C2-C3 -156°; C4-C5-C6-O7 -85°; C5-C6-O7-C8 177°; C6-O7-C8-O9 0°; O7-C8-C10-C11 178° | 2.89

O=C(/C=C\B(O)O)OCB(O)O:

- 1: O1-C2-C3-C4 -1°; C3-C4-B5-O6 180°; C4-B5-O6-H15 -180°; C4-B5-O7-H16 1°; O1-C2-O8-C9 4°; hydrogen bond O7-H···O1 1.74 Å; hydrogen bond O12-H···O1 1.94 Å | 0.00
- 2: O1-C2-C3-C4 -1°; C3-C4-B5-O6 179°; C4-B5-O6-H15 0°; C4-B5-O7-H16 1°; O1-C2-O8-C9 5°; hydrogen bond O7-H···O1 1.75 Å; hydrogen bond O12-H···O1 1.95 Å | 14.85
- 3: O1-C2-C3-C4 174°; C3-C4-B5-O6 -94°; C4-B5-O6-H15 -176°; C4-B5-O7-H16 -9°; O1-C2-O8-C9 -9°; hydrogen bond O12-H···O1 1.88 Å | 21.87

O=C(/C=C/B(O)O)OCCF:

- 1: O1-C2-C3-C4 -1°; C3-C4-B5-O6 -179°; C4-B5-O6-H14 1°; C4-B5-O7-H15 -180°; O1-C2-O8-C9 -1° | 0.00
- 2: O1-C2-C3-C4 175°; C3-C4-B5-O6 -2°; C4-B5-O6-H14 180°; C4-B5-O7-H15 0°; O1-C2-O8-C9 -2° | 2.40
- 3: O1-C2-C3-C4 -2°; C3-C4-B5-O6 166°; C4-B5-O6-H14 -180°; C4-B5-O7-H15 -3°; O1-C2-O8-C9 -1° | 2.86

O=C(/C=C\B(O)O)OCCF:

- 1: O1-C2-C3-C4 -1°; C3-C4-B5-O6 0°; C4-B5-O6-H14 0°; C4-B5-O7-H15 -180°; O1-C2-O8-C9 0°; hydrogen bond O6-H···O1 1.73 Å | 0.00
- 2: O1-C2-C3-C4 -2°; C3-C4-B5-O6 1°; C4-B5-O6-H14 0°; C4-B5-O7-H15 0°; O1-C2-O8-C9 0°; hydrogen bond O6-H···O1 1.74 Å | 14.70
- 3: O1-C2-C3-C4 -167°; C3-C4-B5-O6 -97°; C4-B5-O6-H14 7°; C4-B5-O7-H15 -176°; O1-C2-O8-C9 6° | 22.63

O=C(/C=C/B(O)O)OCCO:

- 1: O1-C2-C3-C4 -1°; C3-C4-B5-O6 -1°; C4-B5-O6-H14 180°; C4-B5-O7-H15 0°; O1-C2-O8-C9 0° | 0.00
- 2: O1-C2-C3-C4 -2°; C3-C4-B5-O6 -3°; C4-B5-O6-H14 179°; C4-B5-O7-H15 0°; O1-C2-O8-C9 1° | 6.37
- 3: O1-C2-C3-C4 178°; C3-C4-B5-O6 -169°; C4-B5-O6-H14 180°; C4-B5-O7-H15 2°; O1-C2-O8-C9 -1° | 10.22
- 4: O1-C2-C3-C4 0°; C3-C4-B5-O6 -25°; C4-B5-O6-H14 -5°; C4-B5-O7-H15 -1°; O1-C2-O8-C9 -2° | 17.74

O=C(/C=C\B(O)O)OCCO:

- 1: O1-C2-C3-C4 -4°; C3-C4-B5-O6 92°; C4-B5-O6-H14 -12°; C4-B5-O7-H15 -178°; O1-C2-O8-C9 0° | 0.00
- 2: O1-C2-C3-C4 3°; C3-C4-B5-O6 -92°; C4-B5-O6-H14 13°; C4-B5-O7-H15 178°; O1-C2-O8-C9 -1° | 5.95
- 3: O1-C2-C3-C4 -168°; C3-C4-B5-O6 88°; C4-B5-O6-H14 -169°; C4-B5-O7-H15 8°; O1-C2-O8-C9 6° | 6.45